Molecules relaxed and distorted, computed positions (Å). Atoms in the order of the SMILES, hydrogens last

# N#CCCC(=O)/C=C(/O)CC#N

540 meV higher:
| atom | x (Å) | y (Å) | z (Å) |
| --- | --- | --- | --- |
| N1 | -3.701 | -1.605 | -0.482 |
| C2 | -2.868 | -1.876 | 0.234 |
| C3 | -1.727 | -2.335 | 1.093 |
| C4 | -0.414 | -2.025 | 0.417 |
| C5 | -0.090 | -0.510 | 0.336 |
| O6 | -0.737 | 0.220 | 1.000 |
| C7 | 1.019 | -0.167 | -0.526 |
| C8 | 1.388 | 1.071 | -0.711 |
| O9 | 2.440 | 1.350 | -1.524 |
| C10 | 0.712 | 2.269 | -0.100 |
| C11 | 1.224 | 3.553 | -0.550 |
| N12 | 1.802 | 4.531 | -0.944 |
| H13 | -1.829 | -3.401 | 1.254 |
| H14 | -1.812 | -1.822 | 2.010 |
| H15 | -0.346 | -2.469 | -0.628 |
| H16 | 0.377 | -2.533 | 1.011 |
| H17 | 1.591 | -0.981 | -0.973 |
| H18 | 2.617 | 2.291 | -1.649 |
| H19 | -0.423 | 2.242 | -0.367 |
| H20 | 0.728 | 2.201 | 0.985 |

Relaxed:
| atom | x (Å) | y (Å) | z (Å) |
| --- | --- | --- | --- |
| N1 | -3.707 | -1.593 | -0.473 |
| C2 | -2.846 | -1.914 | 0.228 |
| C3 | -1.732 | -2.336 | 1.077 |
| C4 | -0.388 | -2.046 | 0.419 |
| C5 | -0.095 | -0.558 | 0.349 |
| O6 | -0.765 | 0.235 | 0.993 |
| C7 | 1.023 | -0.175 | -0.503 |
| C8 | 1.387 | 1.104 | -0.718 |
| O9 | 2.431 | 1.342 | -1.526 |
| C10 | 0.673 | 2.287 | -0.097 |
| C11 | 1.270 | 3.548 | -0.528 |
| N12 | 1.818 | 4.484 | -0.930 |
| H13 | -1.835 | -3.402 | 1.270 |
| H14 | -1.804 | -1.806 | 2.025 |
| H15 | -0.342 | -2.473 | -0.583 |
| H16 | 0.413 | -2.514 | 0.997 |
| H17 | 1.586 | -0.949 | -1.006 |
| H18 | 2.587 | 2.291 | -1.619 |
| H19 | -0.383 | 2.265 | -0.363 |
| H20 | 0.705 | 2.213 | 0.988 |

# C=C(C)[C@@H]1CC[C@H](c2ccc(N)cc2)C1

Relaxed:
| atom | x (Å) | y (Å) | z (Å) |
| --- | --- | --- | --- |
| C1 | -1.619 | 3.455 | 0.614 |
| C2 | -0.288 | 3.401 | 0.534 |
| C3 | 0.539 | 4.647 | 0.394 |
| C4 | 0.487 | 2.115 | 0.585 |
| C5 | 1.341 | 1.857 | -0.674 |
| C6 | 1.619 | 0.339 | -0.675 |
| C7 | 0.735 | -0.266 | 0.445 |
| C8 | 0.162 | -1.621 | 0.133 |
| C9 | 0.406 | -2.719 | 0.954 |
| C10 | -0.125 | -3.974 | 0.674 |
| C11 | -0.924 | -4.166 | -0.450 |
| N12 | -1.511 | -5.410 | -0.711 |
| C13 | -1.181 | -3.071 | -1.281 |
| C14 | -0.644 | -1.827 | -0.990 |
| C15 | -0.310 | 0.823 | 0.709 |
| H16 | -2.138 | 4.404 | 0.572 |
| H17 | -2.222 | 2.565 | 0.724 |
| H18 | 1.094 | 4.644 | -0.545 |
| H19 | -0.083 | 5.539 | 0.423 |
| H20 | 1.275 | 4.711 | 1.198 |
| H21 | 1.169 | 2.174 | 1.443 |
| H22 | 0.756 | 2.138 | -1.552 |
| H23 | 2.253 | 2.451 | -0.688 |
| H24 | 2.669 | 0.115 | -0.497 |
| H25 | 1.362 | -0.101 | -1.638 |
| H26 | 1.344 | -0.363 | 1.347 |
| H27 | 1.027 | -2.594 | 1.833 |
| H28 | 0.080 | -4.807 | 1.333 |
| H29 | -1.717 | -5.565 | -1.685 |
| H30 | -1.003 | -6.188 | -0.325 |
| H31 | -1.808 | -3.200 | -2.154 |
| H32 | -0.859 | -0.999 | -1.656 |
| H33 | -0.804 | 0.703 | 1.673 |
| H34 | -1.079 | 0.790 | -0.068 |

422 meV higher:
| atom | x (Å) | y (Å) | z (Å) |
| --- | --- | --- | --- |
| C1 | -1.604 | 3.435 | 0.610 |
| C2 | -0.294 | 3.408 | 0.527 |
| C3 | 0.532 | 4.653 | 0.378 |
| C4 | 0.475 | 2.126 | 0.557 |
| C5 | 1.342 | 1.876 | -0.677 |
| C6 | 1.624 | 0.332 | -0.698 |
| C7 | 0.775 | -0.275 | 0.440 |
| C8 | 0.172 | -1.622 | 0.128 |
| C9 | 0.403 | -2.709 | 0.955 |
| C10 | -0.135 | -3.961 | 0.673 |
| C11 | -0.873 | -4.168 | -0.461 |
| N12 | -1.532 | -5.412 | -0.697 |
| C13 | -1.181 | -3.067 | -1.281 |
| C14 | -0.612 | -1.854 | -1.003 |
| C15 | -0.303 | 0.842 | 0.731 |
| H16 | -2.109 | 4.383 | 0.570 |
| H17 | -2.219 | 2.537 | 0.757 |
| H18 | 1.068 | 4.639 | -0.543 |
| H19 | -0.088 | 5.498 | 0.424 |
| H20 | 1.264 | 4.704 | 1.248 |
| H21 | 1.183 | 2.156 | 1.431 |
| H22 | 0.739 | 2.133 | -1.571 |
| H23 | 2.266 | 2.412 | -0.686 |
| H24 | 2.701 | 0.102 | -0.487 |
| H25 | 1.339 | -0.081 | -1.623 |
| H26 | 1.348 | -0.343 | 1.352 |
| H27 | 1.021 | -2.605 | 1.843 |
| H28 | 0.098 | -4.819 | 1.355 |
| H29 | -1.689 | -5.590 | -1.725 |
| H30 | -1.050 | -6.192 | -0.314 |
| H31 | -1.790 | -3.226 | -2.154 |
| H32 | -0.830 | -0.988 | -1.617 |
| H33 | -0.799 | 0.717 | 1.710 |
| H34 | -1.050 | 0.763 | -0.079 |

# C=CC(=C)CO/C=C\c1ccc(OC)cc1

2940 meV higher:
| atom | x (Å) | y (Å) | z (Å) |
| --- | --- | --- | --- |
| C1 | 4.211 | 3.931 | 0.022 |
| C2 | 3.601 | 3.068 | -0.837 |
| C3 | 2.413 | 2.232 | -0.492 |
| C4 | 1.945 | 1.437 | -1.408 |
| C5 | 1.990 | 2.242 | 0.950 |
| O6 | 0.913 | 1.412 | 1.215 |
| C7 | -0.272 | 1.866 | 0.843 |
| C8 | -1.433 | 1.233 | 0.550 |
| C9 | -1.532 | -0.219 | 0.366 |
| C10 | -0.451 | -1.171 | 0.887 |
| C11 | -0.720 | -2.565 | 0.586 |
| C12 | -1.871 | -3.015 | 0.179 |
| O13 | -1.968 | -4.331 | 0.040 |
| C14 | -3.036 | -4.966 | -0.513 |
| C15 | -2.803 | -2.201 | -0.269 |
| C16 | -2.735 | -0.833 | -0.122 |
| H17 | 5.027 | 4.550 | -0.362 |
| H18 | 3.924 | 4.048 | 0.977 |
| H19 | 3.972 | 2.970 | -1.904 |
| H20 | 2.299 | 1.370 | -2.339 |
| H21 | 1.090 | 0.768 | -1.134 |
| H22 | 2.797 | 1.887 | 1.594 |
| H23 | 1.810 | 3.231 | 1.173 |
| H24 | -0.360 | 2.983 | 0.849 |
| H25 | -2.198 | 1.721 | 0.371 |
| H26 | 0.436 | -0.740 | 1.132 |
| H27 | 0.092 | -3.280 | 0.797 |
| H28 | -2.938 | -6.001 | -0.597 |
| H29 | -3.933 | -4.698 | 0.077 |
| H30 | -3.302 | -4.491 | -1.562 |
| H31 | -3.802 | -2.535 | -0.630 |
| H32 | -3.506 | -0.117 | -0.314 |

Relaxed:
| atom | x (Å) | y (Å) | z (Å) |
| --- | --- | --- | --- |
| C1 | 4.237 | 3.922 | -0.030 |
| C2 | 3.604 | 3.078 | -0.854 |
| C3 | 2.483 | 2.215 | -0.487 |
| C4 | 1.919 | 1.403 | -1.390 |
| C5 | 2.010 | 2.264 | 0.940 |
| O6 | 0.908 | 1.412 | 1.190 |
| C7 | -0.300 | 1.935 | 0.845 |
| C8 | -1.375 | 1.194 | 0.551 |
| C9 | -1.491 | -0.258 | 0.437 |
| C10 | -0.469 | -1.161 | 0.780 |
| C11 | -0.637 | -2.523 | 0.612 |
| C12 | -1.830 | -3.034 | 0.101 |
| O13 | -1.890 | -4.387 | -0.030 |
| C14 | -3.081 | -4.923 | -0.571 |
| C15 | -2.863 | -2.162 | -0.231 |
| C16 | -2.680 | -0.793 | -0.059 |
| H17 | 5.064 | 4.520 | -0.382 |
| H18 | 3.956 | 4.041 | 1.007 |
| H19 | 3.935 | 3.000 | -1.883 |
| H20 | 2.287 | 1.384 | -2.407 |
| H21 | 1.097 | 0.752 | -1.136 |
| H22 | 2.806 | 1.935 | 1.608 |
| H23 | 1.751 | 3.293 | 1.215 |
| H24 | -0.351 | 3.019 | 0.849 |
| H25 | -2.274 | 1.762 | 0.342 |
| H26 | 0.460 | -0.787 | 1.181 |
| H27 | 0.150 | -3.215 | 0.874 |
| H28 | -2.929 | -5.995 | -0.622 |
| H29 | -3.938 | -4.708 | 0.069 |
| H30 | -3.270 | -4.534 | -1.573 |
| H31 | -3.802 | -2.527 | -0.619 |
| H32 | -3.489 | -0.124 | -0.325 |

# Cc1ccc(/C=C\[C@@H]2C[C@@H]2C)cc1

385 meV higher:
| atom | x (Å) | y (Å) | z (Å) |
| --- | --- | --- | --- |
| C1 | 2.927 | -3.028 | 2.139 |
| C2 | 1.714 | -2.305 | 1.599 |
| C3 | 0.456 | -2.463 | 2.210 |
| C4 | -0.656 | -1.866 | 1.748 |
| C5 | -0.561 | -0.944 | 0.631 |
| C6 | -1.805 | -0.245 | 0.189 |
| C7 | -1.897 | 0.977 | -0.350 |
| C8 | -0.764 | 1.934 | -0.481 |
| C9 | -1.090 | 3.396 | -0.868 |
| C10 | -0.393 | 2.515 | -1.861 |
| C11 | -1.056 | 2.028 | -3.100 |
| C12 | 0.693 | -0.746 | 0.037 |
| C13 | 1.802 | -1.460 | 0.511 |
| H14 | 3.868 | -2.508 | 1.796 |
| H15 | 2.923 | -3.080 | 3.249 |
| H16 | 2.945 | -4.015 | 1.740 |
| H17 | 0.374 | -3.174 | 3.057 |
| H18 | -1.588 | -1.987 | 2.183 |
| H19 | -2.728 | -0.858 | 0.300 |
| H20 | -2.868 | 1.349 | -0.622 |
| H21 | 0.039 | 1.804 | 0.237 |
| H22 | -0.529 | 4.139 | -0.384 |
| H23 | -2.108 | 3.598 | -1.081 |
| H24 | 0.685 | 2.663 | -1.959 |
| H25 | -0.681 | 1.022 | -3.434 |
| H26 | -2.136 | 1.897 | -2.911 |
| H27 | -0.951 | 2.707 | -3.918 |
| H28 | 0.753 | -0.115 | -0.793 |
| H29 | 2.751 | -1.291 | 0.033 |

Relaxed:
| atom | x (Å) | y (Å) | z (Å) |
| --- | --- | --- | --- |
| C1 | 2.918 | -3.019 | 2.135 |
| C2 | 1.707 | -2.290 | 1.624 |
| C3 | 0.456 | -2.480 | 2.212 |
| C4 | -0.668 | -1.827 | 1.727 |
| C5 | -0.580 | -0.942 | 0.646 |
| C6 | -1.792 | -0.263 | 0.170 |
| C7 | -1.879 | 0.974 | -0.346 |
| C8 | -0.776 | 1.945 | -0.476 |
| C9 | -1.085 | 3.373 | -0.856 |
| C10 | -0.377 | 2.489 | -1.837 |
| C11 | -1.071 | 2.017 | -3.085 |
| C12 | 0.670 | -0.769 | 0.045 |
| C13 | 1.791 | -1.431 | 0.531 |
| H14 | 3.835 | -2.518 | 1.829 |
| H15 | 2.909 | -3.079 | 3.223 |
| H16 | 2.952 | -4.039 | 1.750 |
| H17 | 0.362 | -3.148 | 3.059 |
| H18 | -1.628 | -1.990 | 2.198 |
| H19 | -2.714 | -0.826 | 0.276 |
| H20 | -2.860 | 1.311 | -0.660 |
| H21 | 0.041 | 1.805 | 0.217 |
| H22 | -0.532 | 4.160 | -0.367 |
| H23 | -2.121 | 3.605 | -1.065 |
| H24 | 0.684 | 2.671 | -1.949 |
| H25 | -0.682 | 1.052 | -3.411 |
| H26 | -2.142 | 1.902 | -2.923 |
| H27 | -0.931 | 2.730 | -3.896 |
| H28 | 0.761 | -0.129 | -0.821 |
| H29 | 2.749 | -1.281 | 0.047 |

# OB(O)[C@@H]1C=CCC1

Relaxed:
| atom | x (Å) | y (Å) | z (Å) |
| --- | --- | --- | --- |
| O1 | -0.075 | -2.441 | -0.476 |
| B2 | 0.842 | -1.454 | -0.714 |
| O3 | 1.838 | -1.710 | -1.606 |
| C4 | 0.738 | -0.037 | -0.036 |
| C5 | 0.168 | -0.051 | 1.363 |
| C6 | -0.786 | 0.866 | 1.539 |
| C7 | -1.002 | 1.689 | 0.297 |
| C8 | -0.283 | 0.868 | -0.789 |
| H9 | -0.732 | -2.174 | 0.170 |
| H10 | 1.761 | -2.590 | -1.981 |
| H11 | 1.724 | 0.438 | -0.028 |
| H12 | 0.535 | -0.708 | 2.140 |
| H13 | -1.298 | 1.052 | 2.472 |
| H14 | -2.055 | 1.848 | 0.067 |
| H15 | -0.550 | 2.677 | 0.424 |
| H16 | 0.198 | 1.486 | -1.543 |
| H17 | -1.019 | 0.242 | -1.299 |

1857 meV higher:
| atom | x (Å) | y (Å) | z (Å) |
| --- | --- | --- | --- |
| O1 | -0.006 | -2.468 | -0.486 |
| B2 | 0.869 | -1.368 | -0.713 |
| O3 | 1.835 | -1.753 | -1.546 |
| C4 | 0.828 | -0.076 | -0.050 |
| C5 | 0.161 | -0.037 | 1.346 |
| C6 | -0.830 | 0.872 | 1.585 |
| C7 | -0.959 | 1.580 | 0.299 |
| C8 | -0.301 | 0.912 | -0.769 |
| H9 | -0.699 | -2.138 | 0.192 |
| H10 | 1.805 | -2.611 | -1.963 |
| H11 | 1.721 | 0.410 | -0.098 |
| H12 | 0.490 | -0.736 | 2.114 |
| H13 | -1.259 | 1.105 | 2.440 |
| H14 | -2.055 | 1.876 | 0.111 |
| H15 | -0.604 | 2.706 | 0.482 |
| H16 | 0.214 | 1.374 | -1.510 |
| H17 | -1.004 | 0.193 | -1.264 |

# C#CCC[SiH2]C

5001 meV higher:
| atom | x (Å) | y (Å) | z (Å) |
| --- | --- | --- | --- |
| C1 | -3.355 | -1.350 | 0.998 |
| C2 | -2.272 | -1.405 | 0.687 |
| C3 | -0.719 | -1.168 | -0.007 |
| C4 | -0.400 | 0.230 | 0.223 |
| Si5 | 1.512 | -0.036 | -0.586 |
| C6 | 2.077 | 1.774 | -0.558 |
| H7 | -4.347 | -1.405 | 1.481 |
| H8 | -0.256 | -1.924 | 0.850 |
| H9 | -0.764 | -1.950 | -0.664 |
| H10 | -0.394 | 0.643 | 1.159 |
| H11 | -1.012 | 0.648 | -0.595 |
| H12 | 1.584 | -0.654 | -1.657 |
| H13 | 2.137 | -0.612 | 0.444 |
| H14 | 3.111 | 1.891 | -0.932 |
| H15 | 1.966 | 2.279 | 0.559 |
| H16 | 1.611 | 2.410 | -1.240 |

Relaxed:
| atom | x (Å) | y (Å) | z (Å) |
| --- | --- | --- | --- |
| C1 | -3.428 | -1.344 | 1.065 |
| C2 | -2.288 | -1.354 | 0.670 |
| C3 | -0.904 | -1.328 | 0.197 |
| C4 | -0.333 | 0.095 | 0.125 |
| Si5 | 1.438 | 0.154 | -0.479 |
| C6 | 2.066 | 1.906 | -0.552 |
| H7 | -4.431 | -1.342 | 1.411 |
| H8 | -0.295 | -1.942 | 0.861 |
| H9 | -0.860 | -1.798 | -0.787 |
| H10 | -0.390 | 0.558 | 1.113 |
| H11 | -0.957 | 0.703 | -0.534 |
| H12 | 1.509 | -0.472 | -1.820 |
| H13 | 2.283 | -0.653 | 0.432 |
| H14 | 3.097 | 1.939 | -0.905 |
| H15 | 2.033 | 2.373 | 0.432 |
| H16 | 1.460 | 2.507 | -1.231 |